Geometry (calculated, gas phase, Å, at the energy minimum)

C=C(C)[C@@H](C=O)/C=C/C(F)(F)F, C8H9F3O

Rotational constants (GHz): 1.352, 0.513, 0.439

21
C=C(C)[C@@H](C=O)/C=C/C(F)(F)F
H 0.3621 1.6769 -2.6065
H 2.2143 -0.1166 0.0952
H -1.0017 1.3559 1.0275
C 1.4505 -1.4169 2.3299
F 1.0215 -0.8309 3.4583
C -1.1182 0.2682 -0.8229
H -0.4157 -1.2265 1.2290
F 2.7469 -1.1320 2.2030
C -2.0241 -0.5448 -1.3690
H -2.5694 1.4595 0.2127
H 0.4556 -0.7099 -1.8516
C 0.6368 -0.9841 1.1602
C 0.9347 1.3164 -1.7330
F 1.3487 -2.7405 2.5238
C 1.1578 -0.3487 0.1166
H -3.0810 -0.4063 -1.1876
O 1.9299 1.8853 -1.3645
C -1.4939 1.4241 0.0574
C 0.3575 0.0688 -1.0844
H -1.7305 -1.3685 -2.0051
H -1.1816 2.3704 -0.3890

C=C(C)[C@@H](C=O)/C=C\C(F)F, C8H10F2O

Rotational constants (GHz): 1.563, 0.659, 0.558

21
C=C(C)[C@@H](C=O)/C=C\C(F)F
H 0.9215 1.3838 1.4372
H -1.2854 -0.9634 2.6608
C -0.7161 0.0999 0.9339
H -2.8317 0.7298 -0.7436
F 2.7929 -1.7733 0.0836
C 0.6189 0.5553 -1.1674
H -0.2926 1.2161 2.7118
C -0.1464 1.2944 1.6374
O -1.6517 2.1688 -1.5050
H 0.8588 -1.9894 -0.3041
C -1.2477 -0.9395 1.5807
F 2.0300 -2.4600 -1.8424
H 0.6724 1.5741 -1.5288
H -1.6479 -1.7925 1.0490
C 1.6960 -0.2229 -1.2647
C -1.8192 1.0907 -0.9949
H -0.6160 2.2153 1.2869
C -0.7050 0.1398 -0.5855
H -1.0037 -0.8471 -0.9469
C 1.7612 -1.6314 -0.7942
H 2.6116 0.1516 -1.7036